**Conformers of C[Si](C)(C)[C@H]1CCC[C@H](C(=O)O[C@@H]2CC[C@H]3COCN[C@H]3N2)C1 (calculated, gas phase, atoms numbered as in the SMILES, hydrogens last, ±0.004 eV)**

| conformer | shape | relative energy (eV) |
| --- | --- | --- |
| 1 | C1-Si2-C5-C6 -52°; C8-C9-C10-O11 -86°; C9-C10-O12-C13 -177°; C10-O12-C13-C14 -168°; Si2 on C5 axial; C10 on C9 equatorial; O12 on C13 equatorial; C17 on C16 equatorial; N20 on C21 axial; C15 on C16 axial; N22 on C21 equatorial | 0.000 |
| 2 | C1-Si2-C5-C6 37°; C8-C9-C10-O11 -18°; C9-C10-O12-C13 178°; C10-O12-C13-C14 -81°; Si2 on C5 axial; C10 on C9 equatorial; O12 on C13 equatorial; C17 on C16 equatorial; N20 on C21 axial; C15 on C16 axial; N22 on C21 equatorial | 0.044 |
| 3 | C1-Si2-C5-C6 -79°; C8-C9-C10-O11 -28°; C9-C10-O12-C13 177°; C10-O12-C13-C14 -83°; Si2 on C5 axial; C10 on C9 equatorial; O12 on C13 equatorial; C17 on C16 equatorial; N20 on C21 axial; C15 on C16 axial; N22 on C21 equatorial | 0.045 |
| 4 | C1-Si2-C5-C6 -52°; C8-C9-C10-O11 -16°; C9-C10-O12-C13 175°; C10-O12-C13-C14 -80° | 0.192 |
| 5 | C1-Si2-C5-C6 55°; C8-C9-C10-O11 135°; C9-C10-O12-C13 177°; C10-O12-C13-C14 58°; Si2 on C5 axial; C10 on C9 equatorial; O12 on C13 equatorial; C17 on C16 equatorial; N20 on C21 axial; C15 on C16 axial; N22 on C21 equatorial | 0.261 |